Bond dissociation enthalpy by substituent, computed (gas phase, 298.15 K, from a machine-learned potential, ±1.9 kJ/mol)

{"substituent": "tert-butyl", "molecule": "CC(C)(C)CS(=O)(=O)NCF", "product": "CC(C)(C)CS(=O)(=O)N[CH]F + [H]", "bond_dissociation_enthalpy_kj_per_mol": 420.4}
{"substituent": "aminomethyl", "molecule": "NCCS(=O)(=O)NCF", "product": "NCCS(=O)(=O)N[CH]F + [H]", "bond_dissociation_enthalpy_kj_per_mol": 420.6}
{"substituent": "isopropyl", "molecule": "CC(C)CS(=O)(=O)NCF", "product": "CC(C)CS(=O)(=O)N[CH]F + [H]", "bond_dissociation_enthalpy_kj_per_mol": 421.1}
{"substituent": "cyclopropyl", "molecule": "O=S(=O)(CC1CC1)NCF", "product": "O=S(=O)(CC1CC1)N[CH]F + [H]", "bond_dissociation_enthalpy_kj_per_mol": 421.2}
{"substituent": "ethyl", "molecule": "CCCS(=O)(=O)NCF", "product": "CCCS(=O)(=O)N[CH]F + [H]", "bond_dissociation_enthalpy_kj_per_mol": 421.3}
{"substituent": "methoxy", "molecule": "COCS(=O)(=O)NCF", "product": "COCS(=O)(=O)N[CH]F + [H]", "bond_dissociation_enthalpy_kj_per_mol": 421.3}
{"substituent": "methyl", "molecule": "CCS(=O)(=O)NCF", "product": "CCS(=O)(=O)N[CH]F + [H]", "bond_dissociation_enthalpy_kj_per_mol": 421.3}
{"substituent": "vinyl", "molecule": "C=CCS(=O)(=O)NCF", "product": "C=CCS(=O)(=O)N[CH]F + [H]", "bond_dissociation_enthalpy_kj_per_mol": 421.7}
{"substituent": "dimethylamino", "molecule": "CN(C)CS(=O)(=O)NCF", "product": "CN(C)CS(=O)(=O)N[CH]F + [H]", "bond_dissociation_enthalpy_kj_per_mol": 421.7}
{"substituent": "H", "molecule": "CS(=O)(=O)NCF", "product": "CS(=O)(=O)N[CH]F + [H]", "bond_dissociation_enthalpy_kj_per_mol": 421.8}
{"substituent": "phenyl", "molecule": "O=S(=O)(Cc1ccccc1)NCF", "product": "O=S(=O)(Cc1ccccc1)N[CH]F + [H]", "bond_dissociation_enthalpy_kj_per_mol": 421.8}
{"substituent": "hydroxymethyl", "molecule": "O=S(=O)(CCO)NCF", "product": "O=S(=O)(CCO)N[CH]F + [H]", "bond_dissociation_enthalpy_kj_per_mol": 422.1}
{"substituent": "amino", "molecule": "NCS(=O)(=O)NCF", "product": "NCS(=O)(=O)N[CH]F + [H]", "bond_dissociation_enthalpy_kj_per_mol": 422.1}
{"substituent": "hydroxy", "molecule": "O=S(=O)(CO)NCF", "product": "O=S(=O)(CO)N[CH]F + [H]", "bond_dissociation_enthalpy_kj_per_mol": 422.1}
{"substituent": "ethynyl", "molecule": "C#CCS(=O)(=O)NCF", "product": "C#CCS(=O)(=O)N[CH]F + [H]", "bond_dissociation_enthalpy_kj_per_mol": 422.6}
{"substituent": "acetamido", "molecule": "CC(=O)NCS(=O)(=O)NCF", "product": "CC(=O)NCS(=O)(=O)N[CH]F + [H]", "bond_dissociation_enthalpy_kj_per_mol": 422.7}
{"substituent": "fluoro", "molecule": "O=S(=O)(CF)NCF", "product": "O=S(=O)(CF)N[CH]F + [H]", "bond_dissociation_enthalpy_kj_per_mol": 423.0}
{"substituent": "acetyl", "molecule": "CC(=O)CS(=O)(=O)NCF", "product": "CC(=O)CS(=O)(=O)N[CH]F + [H]", "bond_dissociation_enthalpy_kj_per_mol": 423.2}
{"substituent": "chloro", "molecule": "O=S(=O)(CCl)NCF", "product": "O=S(=O)(CCl)N[CH]F + [H]", "bond_dissociation_enthalpy_kj_per_mol": 423.4}
{"substituent": "bromo", "molecule": "O=S(=O)(CBr)NCF", "product": "O=S(=O)(CBr)N[CH]F + [H]", "bond_dissociation_enthalpy_kj_per_mol": 423.5}
{"substituent": "mercapto", "molecule": "O=S(=O)(CS)NCF", "product": "O=S(=O)(CS)N[CH]F + [H]", "bond_dissociation_enthalpy_kj_per_mol": 423.6}
{"substituent": "carbamoyl", "molecule": "NC(=O)CS(=O)(=O)NCF", "product": "NC(=O)CS(=O)(=O)N[CH]F + [H]", "bond_dissociation_enthalpy_kj_per_mol": 423.7}
{"substituent": "methoxycarbonyl", "molecule": "COC(=O)CS(=O)(=O)NCF", "product": "COC(=O)CS(=O)(=O)N[CH]F + [H]", "bond_dissociation_enthalpy_kj_per_mol": 423.8}
{"substituent": "trifluoromethyl", "molecule": "O=S(=O)(CC(F)(F)F)NCF", "product": "O=S(=O)(CC(F)(F)F)N[CH]F + [H]", "bond_dissociation_enthalpy_kj_per_mol": 424.1}
{"substituent": "acetoxy", "molecule": "CC(=O)OCS(=O)(=O)NCF", "product": "CC(=O)OCS(=O)(=O)N[CH]F + [H]", "bond_dissociation_enthalpy_kj_per_mol": 424.2}
{"substituent": "carboxy", "molecule": "O=C(O)CS(=O)(=O)NCF", "product": "O=C(O)CS(=O)(=O)N[CH]F + [H]", "bond_dissociation_enthalpy_kj_per_mol": 424.4}
{"substituent": "methylsulfonyl", "molecule": "CS(=O)(=O)CS(=O)(=O)NCF", "product": "CS(=O)(=O)CS(=O)(=O)N[CH]F + [H]", "bond_dissociation_enthalpy_kj_per_mol": 425.1}
{"substituent": "cyano", "molecule": "N#CCS(=O)(=O)NCF", "product": "N#CCS(=O)(=O)N[CH]F + [H]", "bond_dissociation_enthalpy_kj_per_mol": 425.5}
{"substituent": "nitro", "molecule": "O=[N+]([O-])CS(=O)(=O)NCF", "product": "O=[N+]([O-])CS(=O)(=O)N[CH]F + [H]", "bond_dissociation_enthalpy_kj_per_mol": 425.7}
{"substituent": "formyl", "molecule": "O=CCS(=O)(=O)NCF", "product": "O=CCS(=O)(=O)N[CH]F + [H]", "bond_dissociation_enthalpy_kj_per_mol": 427.5}
{"substituent": "benzyl", "molecule": "O=S(=O)(CCc1ccccc1)NCF", "product": "O=S(=O)(CCc1ccccc1)N[CH]F + [H]", "bond_dissociation_enthalpy_kj_per_mol": 428.7}
{"substituent": "methylthio", "molecule": "CSCS(=O)(=O)NCF", "product": "CSCS(=O)(=O)N[CH]F + [H]", "bond_dissociation_enthalpy_kj_per_mol": 431.5}